**Computed enthalpies of isomers (isolated molecules, 298.15 K, ±0.2 kcal/mol)**

**C4H8OSi**

isomer	relative enthalpy (kcal/mol)
CC(=O)/C=C\[SiH3]	0.0
CC(=O)/C=C/[SiH3]	0.8

**C9H12FN**

isomer	relative enthalpy (kcal/mol)
C=C[C@H](CC#N)C[C@H](F)C=C	0.0
C=C[C@H](CC#N)C[C@@H](F)C=C	0.5

**C9H15NO2**

isomer	relative enthalpy (kcal/mol)
CC(=O)N[C@H]1CC[C@@H](C(C)=O)C1	0.0
CC(=O)N[C@H]1CC[C@H](C(C)=O)C1	3.4